**Conformers, calculated (gas phase, atoms numbered as in the SMILES, hydrogens last, machine-learned potential, ±0.1 kcal/mol)**

CC(=O)C(=O)CC(=O)CC(=O)O:

conformer,shape,energy above the lowest (kcal/mol)
1,C1-C2-C4-O5 19°; C2-C4-C6-C7 148°; C4-C6-C7-O8 143°; C6-C7-C9-C10 -41°; C7-C9-C10-O11 40°,0.00
2,C1-C2-C4-O5 10°; C2-C4-C6-C7 54°; C4-C6-C7-O8 42°; C6-C7-C9-C10 -56°; C7-C9-C10-O11 5°,0.26
3,C1-C2-C4-O5 10°; C2-C4-C6-C7 82°; C4-C6-C7-O8 111°; C6-C7-C9-C10 89°; C7-C9-C10-O11 -24°,0.35
4,C1-C2-C4-O5 26°; C2-C4-C6-C7 71°; C4-C6-C7-O8 -9°; C6-C7-C9-C10 56°; C7-C9-C10-O11 -6°,1.54

CC(=O)Oc1ccc2cccc(C)c2c1:

conformer,shape,energy above the lowest (kcal/mol)
1,C1-C2-O4-C5 -180°; C2-O4-C5-C6 64°,0.00
2,C1-C2-O4-C5 -180°; C2-O4-C5-C6 119°,0.22
3,C1-C2-O4-C5 -1°; C2-O4-C5-C6 93°,3.75

CSc1cc(P(C)C)c2cc(O[C@@H](C)O)cc(C)c2c1C(C)=O:

conformer,shape,energy above the lowest (kcal/mol)
1,C1-S2-C3-C4 100°; C4-C5-P6-C7 5°; C10-C11-O12-C13 9°; C11-O12-C13-C14 166°; O12-C13-O15-H39 -65°,0.00
2,C1-S2-C3-C4 -100°; C4-C5-P6-C7 53°; C10-C11-O12-C13 -6°; C11-O12-C13-C14 171°; O12-C13-O15-H39 70°,0.89
3,C1-S2-C3-C4 98°; C4-C5-P6-C7 -3°; C10-C11-O12-C13 -169°; C11-O12-C13-C14 164°; O12-C13-O15-H39 -65°,0.89
4,C1-S2-C3-C4 99°; C4-C5-P6-C7 -1°; C10-C11-O12-C13 -6°; C11-O12-C13-C14 85°; O12-C13-O15-H39 59°,1.33
5,C1-S2-C3-C4 99°; C4-C5-P6-C7 -1°; C10-C11-O12-C13 -3°; C11-O12-C13-C14 83°; O12-C13-O15-H39 -68°,1.89

CC(C)(C)/C=N/Cc1ccco1:

conformer,shape,energy above the lowest (kcal/mol)
1,C1-C2-C5-N6 -119°; C5-N6-C7-C8 -111°; N6-C7-C8-C9 -111°,0.00
2,C1-C2-C5-N6 -5°; C5-N6-C7-C8 107°; N6-C7-C8-C9 110°,0.03
3,C1-C2-C5-N6 -119°; C5-N6-C7-C8 125°; N6-C7-C8-C9 2°,0.26
4,C1-C2-C5-N6 0°; C5-N6-C7-C8 180°; N6-C7-C8-C9 0°,1.71

CC(C)(C)/C=N\Cc1ccco1:

conformer,shape,energy above the lowest (kcal/mol)
1,C1-C2-C5-N6 -167°; C5-N6-C7-C8 -158°; N6-C7-C8-C9 -1°,0.00
2,C1-C2-C5-N6 -174°; C5-N6-C7-C8 107°; N6-C7-C8-C9 3°,0.02
3,C1-C2-C5-N6 166°; C5-N6-C7-C8 161°; N6-C7-C8-C9 4°,0.03
4,C1-C2-C5-N6 -178°; C5-N6-C7-C8 119°; N6-C7-C8-C9 109°,0.28
5,C1-C2-C5-N6 33°; C5-N6-C7-C8 77°; N6-C7-C8-C9 43°,1.46

COc1cccc2ccc(CO)cc12:

conformer,shape,energy above the lowest (kcal/mol)
1,C1-O2-C3-C4 2°; C9-C10-C11-O12 -58°; C10-C11-O12-H25 -53°,0.00
2,C1-O2-C3-C4 0°; C9-C10-C11-O12 49°; C10-C11-O12-H25 -172°,1.37